**Bond strengths (calculated, isolated molecules, 298.15 K, ±1.9 kJ/mol)**

CC(C)c1cnc[nH]1

bond: radicals formed | bond dissociation enthalpy (kJ/mol)
C-H: CC(C)c1[c]nc[nH]1 + [H] (hydrogen atom) | 491
C-H: CC(C)c1cn[c][nH]1 + [H] (hydrogen atom) | 487
C-C: C[CH]C (isopropyl radical) + [c]1cnc[nH]1 | 456
C-H: [CH2]C(C)c1cnc[nH]1 + [H] (hydrogen atom) | 424
N-H: CC(C)C1=CN=C[N]1 + [H] (hydrogen atom) | 388
C-H: C[C](C)c1cnc[nH]1 + [H] (hydrogen atom) | 355
C-C: [CH3] (methyl radical) + C[CH]c1cnc[nH]1 | 316

CP(C)c1cnc[nH]1

C-H: CP(C)c1[c]nc[nH]1 + [H] (hydrogen atom) | 488
C-H: CP(C)c1cn[c][nH]1 + [H] (hydrogen atom) | 486
C-H: [CH2]P(C)c1cnc[nH]1 + [H] (hydrogen atom) | 408
C-P: C[P]C + [c]1cnc[nH]1 | 397
N-H: CP(C)C1=CN=C[N]1 + [H] (hydrogen atom) | 388
C-P: [CH3] (methyl radical) + C[P]c1cnc[nH]1 | 289

ClCc1cnc[nH]1

C-H: ClCc1[c]nc[nH]1 + [H] (hydrogen atom) | 492
C-H: ClCc1cn[c][nH]1 + [H] (hydrogen atom) | 489
C-C: [CH2]Cl + [c]1cnc[nH]1 | 456
N-H: ClCC1=CN=C[N]1 + [H] (hydrogen atom) | 398
C-H: Cl[CH]c1cnc[nH]1 + [H] (hydrogen atom) | 357
C-Cl: [Cl] (chlorine atom) + [CH2]c1cnc[nH]1 | 293